Calculated enthalpies of homolysis of C#CC(C)CC(C)(C)C (isolated molecules, 298.15 K, from a machine-learned potential, ±2 kJ/mol)

bond	radicals formed	enthalpy of homolysis (kJ/mol)
C-C	C#C[CH]CC(C)(C)C + methyl radical, [CH3]	317.4
C-C	C#C[CH]C + [CH2]C(C)(C)C	318.1
C-C	C#CC(C)C[C](C)C + methyl radical, [CH3]	356.3
C-H	C#C[C](C)CC(C)(C)C + hydrogen atom, [H]	357.1
C-C	C#CC([CH2])C + tert-butyl radical, C[C](C)C	359.5
C-H	C#CC(C)[CH]C(C)(C)C + hydrogen atom, [H]	415.1
C-H	C#CC(C)CC([CH2])(C)C + hydrogen atom, [H]	425.5
C-H	C#CC([CH2])CC(C)(C)C + hydrogen atom, [H]	429.5
C-C	[C]#C + C[CH]CC(C)(C)C	510.2
C-H	[C]#CC(C)CC(C)(C)C + hydrogen atom, [H]	555.0